Effects of one substituent (computed, isolated molecules, 298.15 K, ±1.9 kJ/mol)

Bond dissociation enthalpy:

substituent: molecule; product; bond dissociation enthalpy (kJ/mol)
H: ClCCc1ccco1; ClC[CH]c1ccco1 + [H]; 356
chloro: ClC(Cl)Cc1ccco1; ClC(Cl)[CH]c1ccco1 + [H]; 365
cyano: N#CC(Cl)Cc1ccco1; N#CC(Cl)[CH]c1ccco1 + [H]; 358
4-chlorophenyl: Clc1ccc(C(Cl)Cc2ccco2)cc1; Clc1ccc(C(Cl)[CH]c2ccco2)cc1 + [H]; 360
amino: NC(Cl)Cc1ccco1; NC(Cl)[CH]c1ccco1 + [H]; 360

Proton affinity:

substituent: molecule; product; proton affinity (kJ/mol)
H: CSC(C)OC(C)=O; CSC(C)OC(C)=[OH+]; 852
phenoxy: CSC(COc1ccccc1)OC(C)=O; CSC(COc1ccccc1)OC(C)=[OH+]; 874
4-fluorophenyl: CSC(Cc1ccc(F)cc1)OC(C)=O; CSC(Cc1ccc(F)cc1)OC(C)=[OH+]; 844
4-aminophenyl: CSC(Cc1ccc(N)cc1)OC(C)=O; CSC(Cc1ccc(N)cc1)OC(C)=[OH+]; 867
silyl: CSC(C[SiH3])OC(C)=O; CSC(C[SiH3])OC(C)=[OH+]; 850